A distorted molecule: computed positions (Å) and forces (eV/Å, ±0.009); atoms in the order of the SMILES, hydrogens last

C[S@](=O)[C@@H]1N[C@H]1N

Energy above the relaxed shape: 0.34 eV

C1: at (0.47, 1.96, -0.93); force (-0.05, 0.58, 0.29)
S2: at (0.90, 0.32, -1.52); force (1.19, 0.28, 1.07)
O3: at (-0.19, -0.23, -2.32); force (-0.98, -0.28, -0.49)
C4: at (0.76, -0.49, 0.11); force (-2.86, -0.40, -1.40)
N5: at (0.21, -1.85, 0.08); force (0.30, -0.11, -0.82)
C6: at (-0.63, -0.75, 0.61); force (2.64, -0.53, -1.52)
N7: at (-0.93, -0.71, 1.94); force (1.47, 0.98, 2.13)
H8: at (0.50, 2.63, -1.80); force (0.13, -0.16, 0.41)
H9: at (1.20, 2.29, -0.14); force (-0.46, -0.31, -0.80)
H10: at (-0.54, 1.99, -0.50); force (0.26, -0.21, -0.15)
H11: at (1.53, -0.28, 0.75); force (1.89, 0.36, 1.53)
H12: at (-0.07, -2.00, -0.91); force (0.05, -0.12, 0.67)
H13: at (-1.37, -0.48, -0.05); force (-1.66, 0.74, -1.18)
H14: at (-1.70, -1.25, 2.17); force (-1.82, -1.07, 0.33)
H15: at (-0.16, -1.08, 2.48); force (-0.11, 0.24, -0.07)

Bond to hydrogen, length, relaxed length, force on H away from its neighbour:
C1–H8 1.10 1.08 -0.42
C1–H9 1.13 1.09 -0.95
C1–H10 1.10 1.09 -0.30
C4–H11 1.02 1.08 2.45
N5–H12 1.04 1.02 -0.63
C6–H13 1.03 1.08 2.15
N7–H14 0.97 1.02 2.12
N7–H15 1.01 1.00 -0.21